Relaxed molecules, computed positions (bohr). Atoms in the order of the SMILES, hydrogens last

28
C12H14O2
C -5.461 -2.011 -2.641
C -3.209 -2.981 -3.229
C -2.027 -2.639 -5.781
C -1.725 -4.547 -1.363
C 1.000 -3.667 -1.127
O 2.686 -4.878 -2.120
C 1.561 -1.298 0.267
C 4.069 -0.450 0.372
C 4.686 1.735 1.646
C 2.798 3.137 2.859
O 3.589 5.253 4.060
C 1.727 6.718 5.303
C 0.297 2.327 2.773
C -0.298 0.114 1.476
H -6.535 -0.936 -4.005
H -6.287 -2.282 -0.791
H -1.581 -4.466 -6.625
H -0.249 -1.607 -5.636
H -3.278 -1.608 -7.044
H -2.658 -4.530 0.474
H -1.623 -6.494 -2.031
H 5.509 -1.551 -0.568
H 6.612 2.409 1.741
H 0.322 7.419 3.968
H 2.724 8.300 6.142
H 0.791 5.630 6.782
H -1.188 3.379 3.690
H -2.250 -0.477 1.406

Bonds of each atom but hydrogen, with their lengths:
C1: C2 2.522, H15 2.042, H16 2.044
C2: C1 2.522, C3 2.833, C4 2.852
C3: C2 2.833, H17 2.061, H18 2.061, H19 2.055
C4: C2 2.852, C5 2.873, H20 2.060, H21 2.061
C5: C4 2.873, O6 2.301, C7 2.805
O6: C5 2.301
C7: C5 2.805, C8 2.650, C14 2.629
C8: C7 2.650, C9 2.603, H22 2.042
C9: C8 2.603, C10 2.646, H23 2.043
C10: C9 2.646, O11 2.558, C13 2.630
O11: C10 2.558, C12 2.676
C12: O11 2.676, H24 2.061, H25 2.050, H26 2.061
C13: C10 2.630, C14 2.633, H27 2.038
C14: C7 2.629, C13 2.633, H28 2.041

Double bonds: C1=C2, C5=O6
Aromatic bonds: C7:C8, C7:C14, C8:C9, C9:C10, C10:C13, C13:C14

SMILES: C=C(C)CC(=O)c1ccc(OC)cc1


28
C11H13ClO2S
C -0.621 -6.994 2.087
O -1.595 -4.554 1.644
C -3.680 -4.042 3.221
C -4.515 -1.340 2.747
C -2.390 0.455 3.331
S -1.420 1.104 6.185
O -1.403 1.353 1.208
C 0.817 2.905 1.378
C 1.821 3.219 -1.247
C 2.206 1.103 -2.772
C 3.175 1.361 -5.193
C 3.773 3.761 -6.083
Cl 4.975 4.093 -9.110
C 3.410 5.888 -4.599
C 2.421 5.601 -2.180
H 0.037 -7.186 4.038
H -2.050 -8.444 1.722
H 0.958 -7.268 0.807
H -3.150 -4.267 5.211
H -5.236 -5.345 2.804
H -6.113 -0.915 3.970
H -5.070 -1.119 0.779
H 0.318 4.709 2.239
H 2.164 1.960 2.618
H 1.713 -0.750 -2.064
H 3.467 -0.267 -6.388
H 3.876 7.734 -5.333
H 2.113 7.254 -1.020

Bonds of each atom but hydrogen, with their lengths:
C1: O2 2.664, H16 2.068, H17 2.068, H18 2.051
O2: C1 2.664, C3 2.664
C3: O2 2.664, C4 2.868, H19 2.072, H20 2.072
C4: C3 2.868, C5 2.842, H21 2.057, H22 2.057
C5: C4 2.842, S6 3.083, O7 2.508
S6: C5 3.083
O7: C5 2.508, C8 2.714
C8: O7 2.714, C9 2.828, H23 2.060, H24 2.060
C9: C8 2.828, C10 2.637, C15 2.628
C10: C9 2.637, C11 2.620, H25 2.044
C11: C10 2.620, C12 2.629, H26 2.041
C12: C11 2.629, Cl13 3.274, C14 2.619
Cl13: C12 3.274
C14: C12 2.619, C15 2.629, H27 2.040
C15: C9 2.628, C14 2.629, H28 2.043

Double bond: C5=S6
Aromatic bonds: C9:C10, C9:C15, C10:C11, C11:C12, C12:C14, C14:C15

SMILES: COCCC(=S)OCc1ccc(Cl)cc1


21
C7H10O4
C 6.877 -3.163 -1.408
O 4.722 -1.627 -1.956
C 2.757 -1.978 -0.374
O 2.819 -3.464 1.357
C 0.647 -0.319 -1.135
C -1.533 -0.005 0.120
C -2.262 -1.261 2.543
C -3.480 1.747 -0.975
C -3.825 4.136 0.544
O -2.595 4.785 2.335
O -5.739 5.533 -0.400
H 8.287 -2.644 -2.799
H 7.556 -2.791 0.495
H 6.394 -5.152 -1.570
H 0.971 0.720 -2.864
H -2.757 0.182 3.927
H -0.761 -2.439 3.282
H -3.939 -2.423 2.233
H -5.318 0.814 -1.081
H -2.995 2.315 -2.896
H -5.826 7.039 0.627

Bonds of each atom but hydrogen, with their lengths:
C1: O2 2.703, H12 2.048, H13 2.054, H14 2.053
O2: C1 2.703, C3 2.547
C3: O2 2.547, O4 2.282, C5 2.790
O4: C3 2.282
C5: C3 2.790, C6 2.535, H15 2.043
C6: C5 2.535, C7 2.825, C8 2.839
C7: C6 2.825, H16 2.060, H17 2.046, H18 2.064
C8: C6 2.839, C9 2.852, H19 2.064, H20 2.061
C9: C8 2.852, O10 2.268, O11 2.551
O10: C9 2.268
O11: C9 2.551, H21 1.825

Double bonds: C3=O4, C5=C6, C9=O10

C5=C6 E: C3 and C8 on opposite sides

SMILES: COC(=O)/C=C(\C)CC(=O)O